**Acidities of NC(=O)C(C=O)Cc1cccs1, computed (gas phase, 298.15 K, ±0.5 kcal/mol)**

ion formed: atom, deprotonation enthalpy (kcal/mol)
NC(=O)[C-](C=O)Cc1cccs1: C, 332.7
[NH-]C(=O)C(C=O)Cc1cccs1: N, 349.7